# Enthalpies of isomers of C5H8BN3O2 (calculated, isolated molecules, 298.15 K, machine-learned potential, ±0.5 kcal/mol)

| isomer | enthalpy above the lowest of these (kcal/mol) |
| --- | --- |
| NCc1ncc(B(O)O)cn1 | 0.0 |
| OB(O)n1nc2c(n1)CCC2 | 0.7 |
| OB(O)CNc1cnccn1 | 1.4 |